## Computed electron affinities of radicals (isolated molecules, 298.15 K, ±0.5 kcal/mol)

radical,anion,electron affinity (kcal/mol)
CCc1ccc([NH])nn1,CCc1ccc([NH-])nn1,51.0
[S]c1csc(C2CC2)n1,[S-]c1csc(C2CC2)n1,53.5
[S]c1cscn1,[S-]c1cscn1,55.7
[S]c1csc(Cl)n1,[S-]c1csc(Cl)n1,60.5
[S]c1nc(Cl)cs1,[S-]c1nc(Cl)cs1,69.3
[S]c1nc(Br)cs1,[S-]c1nc(Br)cs1,69.9
C#Cc1ccc([S])nn1,C#Cc1ccc([S-])nn1,71.4
[C]#Cc1cccnn1,[C-]#Cc1cccnn1,83.7
[C]#Cc1ccc(S)nn1,[C-]#Cc1ccc(S)nn1,84.3